Calculated heats of reaction (isolated molecules, 298.15 K, machine-learned potential, ±0.5 kcal/mol):

reaction: type; ΔH (kcal/mol)
O=C(CS)OO + methane, C -> peracetic acid, CC(=O)OO + methanethiol, CS: exchange of groups with methane; 0.0
O=C(CS)OO + hydrogen, [H][H] -> O=C(O)CS + water, O: reduction of the hydroperoxide with hydrogen; -78.4
O=C(CS)OO + dimethyl sulfide, CSC -> O=C(O)CS + dimethyl sulfoxide, CS(C)=O: oxidation of dimethyl sulfide by the hydroperoxide; -47.9
O=C(CS)OO + chlorine, ClCl -> O=C(OO)C(S)Cl + hydrogen chloride, Cl: chlorination of a saturated carbon; -23.6
O=C(C[N+](=O)[O-])OO + dimethyl sulfide, CSC -> O=C(O)C[N+](=O)[O-] + dimethyl sulfoxide, CS(C)=O: oxidation of dimethyl sulfide by the hydroperoxide; -50.2
O=C(C[N+](=O)[O-])OO + hydrogen, [H][H] -> O=C(O)C[N+](=O)[O-] + water, O: reduction of the hydroperoxide with hydrogen; -80.7
O=C(C[N+](=O)[O-])OO + chlorine, ClCl -> O=C(OO)C(Cl)[N+](=O)[O-] + hydrogen chloride, Cl: chlorination of a saturated carbon; -20.8
O=C(C[N+](=O)[O-])OO + methane, C -> CC[N+](=O)[O-] + performic acid, O=COO: exchange of groups with methane; 0.4